Computed deprotonation enthalpies (isolated molecules, 298.15 K, from a machine-learned potential, ±0.5 kcal/mol):

NC1CC(=O)N(CO)C1:

{"ion_formed": "NC1CC(=O)N(C[O-])C1", "atom": "O", "deprotonation_enthalpy_kcal_per_mol": 359.7}
{"ion_formed": "NC1[CH-]C(=O)N(CO)C1", "atom": "C", "deprotonation_enthalpy_kcal_per_mol": 363.7}
{"ion_formed": "[NH-]C1CC(=O)N(CO)C1", "atom": "N", "deprotonation_enthalpy_kcal_per_mol": 380.5}

CS(=O)(=O)CC=CC=O:

{"ion_formed": "CS(=O)(=O)[CH-]C=CC=O", "atom": "C", "deprotonation_enthalpy_kcal_per_mol": 330.9}
{"ion_formed": "[CH2-]S(=O)(=O)CC=CC=O", "atom": "C", "deprotonation_enthalpy_kcal_per_mol": 356.2}

C1CC2COCNC2N1:

{"ion_formed": "C1CC2COC[N-]C2N1", "atom": "N", "deprotonation_enthalpy_kcal_per_mol": 378.5}
{"ion_formed": "C1CC2COCNC2[N-]1", "atom": "N", "deprotonation_enthalpy_kcal_per_mol": 383.6}

Nc1ccc(N)[nH]1:

{"ion_formed": "Nc1ccc(N)[n-]1", "atom": "N", "deprotonation_enthalpy_kcal_per_mol": 356.3}
{"ion_formed": "[NH-]c1ccc(N)[nH]1", "atom": "N", "deprotonation_enthalpy_kcal_per_mol": 372.3}